Computed bond strengths (isolated molecules, 298.15 K, some bonds left out, machine-learned potential, ±2 kJ/mol)

NC(=O)C=CB(O)O

bond  radicals formed                          bond dissociation enthalpy (kJ/mol)
C-N   [NH2] (amino radical) + O=[C]C=CB(O)O    406.0
C-C   N[C]=O + [CH]=CB(O)O                     422.5
C-B   [CH]=CC(N)=O + O[B]O                     502.4
N-H   [NH]C(=O)C=CB(O)O + [H] (hydrogen atom)  487.3
C-H   NC(=O)[C]=CB(O)O + [H] (hydrogen atom)   444.7
C-H   NC(=O)C=[C]B(O)O + [H] (hydrogen atom)   441.6
O-H   NC(=O)C=CB([O])O + [H] (hydrogen atom)   489.5

N#Cc1ccc(CC(=O)C=[N+]=[N-])cc1

bond  radicals formed                                          bond dissociation enthalpy (kJ/mol)
C-C   [C]#N + [N-]=[N+]=CC(=O)Cc1cc[c]cc1                      555.4
C-C   N#Cc1cc[c]cc1 + [CH2]C(=O)C=[N+]=[N-]                    406.3
C-C   [CH2]c1ccc(C#N)cc1 + [N-]=[N+]=C[C]=O                    290.7
C-C   N#Cc1ccc(C[C]=O)cc1 + [CH]=[N+]=[N-]                     371.8
C-H   N#Cc1[c]cc(CC(=O)C=[N+]=[N-])cc1 + [H] (hydrogen atom)   479.3
C-H   N#Cc1c[c]c(CC(=O)C=[N+]=[N-])cc1 + [H] (hydrogen atom)   474.4
C-H   N#Cc1ccc([CH]C(=O)C=[N+]=[N-])cc1 + [H] (hydrogen atom)  354.8
C-H   N#Cc1ccc(CC(=O)[C]=[N+]=[N-])cc1 + [H] (hydrogen atom)   437.6